# Calculated bond strengths (gas phase, 298.15 K, ±2 kJ/mol)

## NCC12CCC1SCS2

bond	radicals formed	bond dissociation enthalpy (kJ/mol)
C-N	amino radical, [NH2] + [CH2]C12CCC1SCS2	358.6
C-C	[CH2]N + C1S[C]2CCC2S1	339.3
N-H	[NH]CC12CCC1SCS2 + hydrogen atom, [H]	421.7
C-H	N[CH]C12CCC1SCS2 + hydrogen atom, [H]	374.6
C-H	NCC12[CH]CC1SCS2 + hydrogen atom, [H]	416.4
C-H	NCC12C[CH]C1SCS2 + hydrogen atom, [H]	414.4
C-H	NCC12CC[C]1SCS2 + hydrogen atom, [H]	398.5
C-H	NCC12CCC1S[CH]S2 + hydrogen atom, [H]	364.7

## NCC12CCCC1OC2

bond	radicals formed	bond dissociation enthalpy (kJ/mol)
C-N	amino radical, [NH2] + [CH2]C12CCCC1OC2	352.0
C-C	[CH2]N + C1C[C]2COC2C1	371.4
N-H	[NH]CC12CCCC1OC2 + hydrogen atom, [H]	414.9
C-H	N[CH]C12CCCC1OC2 + hydrogen atom, [H]	383.2
C-H	NCC12[CH]CCC1OC2 + hydrogen atom, [H]	413.2
C-H	NCC12C[CH]CC1OC2 + hydrogen atom, [H]	414.9
C-H	NCC12CC[CH]C1OC2 + hydrogen atom, [H]	417.2
C-H	NCC12CCC[C]1OC2 + hydrogen atom, [H]	415.3
C-H	NCC12[CH]OC1CCC2 + hydrogen atom, [H]	396.7

## NCC1CC(O)CS1

bond	radicals formed	bond dissociation enthalpy (kJ/mol)
C-N	amino radical, [NH2] + [CH2]C1CC(O)CS1	371.5
C-C	[CH2]N + OC1C[CH]SC1	325.1
C-O	NCC1C[CH]CS1 + hydroxyl radical, [OH]	410.4
N-H	[NH]CC1CC(O)CS1 + hydrogen atom, [H]	424.8
C-H	N[CH]C1CC(O)CS1 + hydrogen atom, [H]	389.7
C-H	NC[C]1CC(O)CS1 + hydrogen atom, [H]	387.8
C-H	NCC1[CH]C(O)CS1 + hydrogen atom, [H]	414.9
C-H	NCC1C[C](O)CS1 + hydrogen atom, [H]	404.0
O-H	NCC1CC([O])CS1 + hydrogen atom, [H]	459.8
C-H	NCC1CC(O)[CH]S1 + hydrogen atom, [H]	383.2

## NCC1CCC2CCC12

bond	radicals formed	bond dissociation enthalpy (kJ/mol)
C-N	amino radical, [NH2] + [CH2]C1CCC2CCC12	356.8
C-C	[CH2]N + [CH]1CCC2CCC12	333.6
N-H	[NH]CC1CCC2CCC12 + hydrogen atom, [H]	415.5
C-H	N[CH]C1CCC2CCC12 + hydrogen atom, [H]	384.1
C-H	NC[C]1CCC2CCC12 + hydrogen atom, [H]	401.1
C-H	NCC1[CH]CC2CCC12 + hydrogen atom, [H]	413.5
C-H	NCC1C[CH]C2CCC21 + hydrogen atom, [H]	406.6
C-H	NCC1CC[C]2CCC21 + hydrogen atom, [H]	426.6
C-H	NCC1CCC2[CH]CC21 + hydrogen atom, [H]	414.2
C-H	NCC1CCC2C[CH]C12 + hydrogen atom, [H]	412.4
C-H	NCC1CCC2CC[C]12 + hydrogen atom, [H]	425.4

## NCC1CCCCCC1

bond	radicals formed	bond dissociation enthalpy (kJ/mol)
C-N	amino radical, [NH2] + [CH2]C1CCCCCC1	357.8
C-C	[CH2]N + [CH]1CCCCCC1	327.2
N-H	[NH]CC1CCCCCC1 + hydrogen atom, [H]	414.3
C-H	N[CH]C1CCCCCC1 + hydrogen atom, [H]	386.9
C-H	NC[C]1CCCCCC1 + hydrogen atom, [H]	397.1
C-H	NCC1[CH]CCCCC1 + hydrogen atom, [H]	400.7
C-H	NCC1C[CH]CCCC1 + hydrogen atom, [H]	399.9
C-H	NCC1CC[CH]CCC1 + hydrogen atom, [H]	400.3

## NCC1CCCCCN1

bond	radicals formed	bond dissociation enthalpy (kJ/mol)
C-N	amino radical, [NH2] + [CH2]C1CCCCCN1	364.5
C-C	[CH2]N + [CH]1CCCCCN1	310.2
N-H	[NH]CC1CCCCCN1 + hydrogen atom, [H]	414.0
C-H	N[CH]C1CCCCCN1 + hydrogen atom, [H]	381.6
C-H	NC[C]1CCCCCN1 + hydrogen atom, [H]	367.3
C-H	NCC1[CH]CCCCN1 + hydrogen atom, [H]	399.2
C-H	NCC1C[CH]CCCN1 + hydrogen atom, [H]	400.6
C-H	NCC1CC[CH]CCN1 + hydrogen atom, [H]	399.6
C-H	NCC1CCC[CH]CN1 + hydrogen atom, [H]	399.5
C-H	NCC1CCCC[CH]N1 + hydrogen atom, [H]	383.5
N-H	NCC1CCCCC[N]1 + hydrogen atom, [H]	391.8

## NCC1CCCCNO1

bond	radicals formed	bond dissociation enthalpy (kJ/mol)
C-N	amino radical, [NH2] + [CH2]C1CCCCNO1	367.3
C-C	[CH2]N + [CH]1CCCCNO1	339.5
N-H	[NH]CC1CCCCNO1 + hydrogen atom, [H]	420.2
C-H	N[CH]C1CCCCNO1 + hydrogen atom, [H]	385.0
C-H	NC[C]1CCCCNO1 + hydrogen atom, [H]	402.6
C-H	NCC1[CH]CCCNO1 + hydrogen atom, [H]	409.3
C-H	NCC1C[CH]CCNO1 + hydrogen atom, [H]	413.0
C-H	NCC1CC[CH]CNO1 + hydrogen atom, [H]	409.9
C-H	NCC1CCC[CH]NO1 + hydrogen atom, [H]	390.7
N-H	NCC1CCCC[N]O1 + hydrogen atom, [H]	370.8